**Computed isomers (gas phase, 298.15 K)**

**C7H14N2O3 (±0.9 kJ/mol)**

| isomer | ΔH relative to the lowest isomer listed (kJ/mol) |
| --- | --- |
| CN[C@@]1(OC)OCNC[C@H]1C=O | 0.0 |
| CN[C@@]1(OC)OCNC[C@@H]1C=O | 5.9 |

**C11H15O2PS (±3 kJ/mol)**

| isomer | ΔH relative to the lowest isomer listed (kJ/mol) |
| --- | --- |
| CP(C)CC(=O)SCOc1ccccc1 | 0.0 |
| C=C[C@@H](OC(=O)CP(C)C)c1cccs1 | 24.9 |
| CP(C)CC(=S)OCOc1ccccc1 | 42.5 |
| CP(C)COC(=S)COc1ccccc1 | 73.6 |